## Conformers (computed, isolated molecules, atoms numbered as in the SMILES, hydrogens last, ±0.4 kJ/mol)

### C=C(C)CN(C)/C=C/c1ccc(OC)cc1

| conformer | shape | ΔE (kJ/mol) |
| --- | --- | --- |
| 1 | C1-C2-C4-N5 119°; C2-C4-N5-C6 -60°; C4-N5-C7-C8 -152°; C7-C8-C9-C10 -159°; C11-C12-O13-C14 -1° | 0.0 |
| 2 | C1-C2-C4-N5 119°; C2-C4-N5-C6 -60°; C4-N5-C7-C8 -153°; C7-C8-C9-C10 12°; C11-C12-O13-C14 178° | 0.1 |
| 3 | C1-C2-C4-N5 120°; C2-C4-N5-C6 -61°; C4-N5-C7-C8 -156°; C7-C8-C9-C10 -21°; C11-C12-O13-C14 0° | 2.0 |
| 4 | C1-C2-C4-N5 9°; C2-C4-N5-C6 75°; C4-N5-C7-C8 160°; C7-C8-C9-C10 3°; C11-C12-O13-C14 -179° | 3.2 |
| 5 | C1-C2-C4-N5 9°; C2-C4-N5-C6 74°; C4-N5-C7-C8 161°; C7-C8-C9-C10 16°; C11-C12-O13-C14 0° | 4.2 |

### C=C(C)CN(C)/C=C\c1ccc(OC)cc1

| conformer | shape | ΔE (kJ/mol) |
| --- | --- | --- |
| 1 | C1-C2-C4-N5 5°; C2-C4-N5-C6 81°; C4-N5-C7-C8 48°; C7-C8-C9-C10 27°; C11-C12-O13-C14 1° | 0.0 |
| 2 | C1-C2-C4-N5 127°; C2-C4-N5-C6 168°; C4-N5-C7-C8 170°; C7-C8-C9-C10 161°; C11-C12-O13-C14 -180° | 1.5 |
| 3 | C1-C2-C4-N5 120°; C2-C4-N5-C6 -54°; C4-N5-C7-C8 50°; C7-C8-C9-C10 27°; C11-C12-O13-C14 179° | 3.6 |
| 4 | C1-C2-C4-N5 120°; C2-C4-N5-C6 -54°; C4-N5-C7-C8 51°; C7-C8-C9-C10 28°; C11-C12-O13-C14 0° | 3.8 |
| 5 | C1-C2-C4-N5 -122°; C2-C4-N5-C6 69°; C4-N5-C7-C8 170°; C7-C8-C9-C10 -42°; C11-C12-O13-C14 0° | 5.4 |

### C=C/C=C/N(C)CC#CC

| conformer | shape | ΔE (kJ/mol) |
| --- | --- | --- |
| 1 | C1-C2-C3-C4 -179°; C3-C4-N5-C6 10°; C4-N5-C7-C8 -76° | 0.0 |
| 2 | C1-C2-C3-C4 -179°; C3-C4-N5-C6 10°; C4-N5-C7-C8 -76° | 0.0 |
| 3 | C1-C2-C3-C4 -180°; C3-C4-N5-C6 10°; C4-N5-C7-C8 -76° | 0.1 |
| 4 | C1-C2-C3-C4 180°; C3-C4-N5-C6 147°; C4-N5-C7-C8 71° | 1.7 |
| 5 | C1-C2-C3-C4 -180°; C3-C4-N5-C6 -148°; C4-N5-C7-C8 -71° | 1.7 |

### C=C/C=C\N(C)CC#CC

| conformer | shape | ΔE (kJ/mol) |
| --- | --- | --- |
| 1 | C1-C2-C3-C4 -173°; C3-C4-N5-C6 -150°; C4-N5-C7-C8 -78° | 0.0 |
| 2 | C1-C2-C3-C4 -177°; C3-C4-N5-C6 -7°; C4-N5-C7-C8 78° | 0.6 |
| 3 | C1-C2-C3-C4 178°; C3-C4-N5-C6 7°; C4-N5-C7-C8 -79° | 0.6 |
| 4 | C1-C2-C3-C4 -179°; C3-C4-N5-C6 -8°; C4-N5-C7-C8 77° | 0.7 |
| 5 | C1-C2-C3-C4 -172°; C3-C4-N5-C6 -162°; C4-N5-C7-C8 69° | 3.1 |

### C=C/C=C\N(C)CC(=C)C

| conformer | shape | ΔE (kJ/mol) |
| --- | --- | --- |
| 1 | C1-C2-C3-C4 178°; C3-C4-N5-C6 1°; C4-N5-C7-C8 -92°; N5-C7-C8-C9 -120° | 0.0 |
| 2 | C1-C2-C3-C4 174°; C3-C4-N5-C6 176°; C4-N5-C7-C8 120°; N5-C7-C8-C9 -4° | 1.6 |
| 3 | C1-C2-C3-C4 179°; C3-C4-N5-C6 -1°; C4-N5-C7-C8 -83°; N5-C7-C8-C9 9° | 2.1 |
| 4 | C1-C2-C3-C4 172°; C3-C4-N5-C6 166°; C4-N5-C7-C8 159°; N5-C7-C8-C9 121° | 3.3 |

### C=C/C=C/N(C)CC(C)(C)C

| conformer | shape | ΔE (kJ/mol) |
| --- | --- | --- |
| 1 | C1-C2-C3-C4 -179°; C3-C4-N5-C6 3°; C4-N5-C7-C8 91°; N5-C7-C8-C9 62° | 0.0 |
| 2 | C1-C2-C3-C4 -180°; C3-C4-N5-C6 -8°; C4-N5-C7-C8 -102°; N5-C7-C8-C9 -59° | 0.5 |